Computed reaction thermochemistry (gas phase, 298.15 K, ±0.03 eV):

{"reaction": "CN(C)C1=NNCC1 + ClCl → CN(CCl)C1=NNCC1 + Cl", "reaction_enthalpy_ev": -1.461, "delta_g_ev": -1.440}
{"reaction": "CN(C)C1=NNCC1 + [H][H] → CN(C)C1CCNN1", "reaction_enthalpy_ev": -0.368, "delta_g_ev": 0.038}
{"reaction": "COC(=O)C(CO)CSC + OO → COC(=O)C(CO)CS(C)=O + O", "reaction_enthalpy_ev": -2.348, "delta_g_ev": -2.264}
{"reaction": "COC(=O)C(CO)CSC → COC(=O)C(C=O)CSC + [H][H]", "reaction_enthalpy_ev": 0.893, "delta_g_ev": 0.499}
{"reaction": "Oc1cscc1F + ClCl → Oc1c(F)csc1Cl + Cl", "reaction_enthalpy_ev": -1.063, "delta_g_ev": -1.046}
{"reaction": "Oc1cscc1F + ClCl → Oc1csc(Cl)c1F + Cl", "reaction_enthalpy_ev": -1.015, "delta_g_ev": -1.002}
{"reaction": "CN(C)c1ncnnc1Cl + ClCl → CN(CCl)c1ncnnc1Cl + Cl", "reaction_enthalpy_ev": -1.318, "delta_g_ev": -1.261}
{"reaction": "CN(C)c1ncnnc1Cl + O[N+](=O)[O-] → CN(C)c1nc([N+](=O)[O-])nnc1Cl + O", "reaction_enthalpy_ev": -1.027, "delta_g_ev": -0.970}
{"reaction": "CC(=O)CC(=O)C=CCBr + O → CC(=O)CC(O)(O)C=CCBr", "reaction_enthalpy_ev": -0.281, "delta_g_ev": 0.239}
{"reaction": "CC(=O)CC(=O)C=CCBr + [H][H] → CC(O)CC(=O)C=CCBr", "reaction_enthalpy_ev": -0.702, "delta_g_ev": -0.299}
{"reaction": "NCCC(=O)OCF + ClCl → NCC(Cl)C(=O)OCF + Cl", "reaction_enthalpy_ev": -1.121, "delta_g_ev": -1.096}
{"reaction": "NCCC(=O)OCF + ClCl → NCCC(=O)OC(F)Cl + Cl", "reaction_enthalpy_ev": -1.237, "delta_g_ev": -1.212}
{"reaction": "CC(=O)Nc1cc(Cl)cc(C(C)=O)c1 + O → CC(=O)Nc1cc(Cl)cc(C(C)(O)O)c1", "reaction_enthalpy_ev": -0.140, "delta_g_ev": 0.375}
{"reaction": "CC(=O)Nc1cc(Cl)cc(C(C)=O)c1 + O → CC(=O)O + CC(=O)c1cc(N)cc(Cl)c1", "reaction_enthalpy_ev": 0.044, "delta_g_ev": -0.016}
{"reaction": "CCc1cncc(Cl)c1 + ClCl → CC(Cl)c1cncc(Cl)c1 + Cl", "reaction_enthalpy_ev": -1.272, "delta_g_ev": -1.235}
{"reaction": "CCc1cncc(Cl)c1 + ClCl → CCc1cc(Cl)cnc1Cl + Cl", "reaction_enthalpy_ev": -1.331, "delta_g_ev": -1.295}